Computed acidities (isolated molecules, 298.15 K, ±2 kJ/mol)

C#Cc1ccc(CC)o1:

| ion formed | atom | deprotonation enthalpy (kJ/mol) |
| --- | --- | --- |
| [C-]#Cc1ccc(CC)o1 | C | 1545.6 |

CC(=O)Cc1cnco1:

| ion formed | atom | deprotonation enthalpy (kJ/mol) |
| --- | --- | --- |
| CC(=O)[CH-]c1cnco1 | C | 1443.0 |
| [CH2-]C(=O)Cc1cnco1 | C | 1501.7 |